Computed enthalpies of isomers (isolated molecules, 298.15 K)

**C12H12BrF (±3 kJ/mol)**

isomer,relative enthalpy (kJ/mol)
Fc1ccc([C@@H]2CCC=C[C@H]2Br)cc1,0
CC#CCC[C@@H](Br)c1ccc(F)cc1,117
CC#C[C@@H](Br)CCc1ccc(F)cc1,124

**C16H22FNO3 (±4 kJ/mol)**

isomer,relative enthalpy (kJ/mol)
CC(=O)CCCC(=O)n1c(F)cc2c1CCC[C@@H]2CCO,0
C[C@@](CC[C@]1(F)CCCOC1)(C[N+](=O)[O-])c1ccccc1,233

**C12H17N5O2S (±4 kJ/mol)**

isomer,relative enthalpy (kJ/mol)
O=S(=O)(N[C@@H]1CCCCNC1)c1ccc2nn[nH]c2c1,0
C=COCC[C@@H](S)N(COC)c1nnc2c[nH]cc2n1,171

**C12H22ClN3O5 (±1.3 kJ/mol)**

isomer,relative enthalpy (kJ/mol)
CCOCC(C)(C)[C@@H](OC(=O)N1C[C@@H](Cl)N[C@@H]1N)C(=O)O,0
CCOCC(C)(C)[C@@H](OC(=O)N1C[C@H](Cl)N[C@H]1N)C(=O)O,3
CCOCC(C)(C)[C@@H](OC(=O)N1C[C@@H](Cl)N[C@H]1N)C(=O)O,4
CCOCC(C)(C)[C@@H](OC(=O)N1C[C@H](Cl)N[C@@H]1N)C(=O)O,10

**C11H12N2O (±3 kJ/mol)**

isomer,relative enthalpy (kJ/mol)
CCc1cccc2cc(C(N)=O)[nH]c12,0
CC(=O)Nc1c[nH]c2cc(C)ccc12,34
Cc1ccc(CNC(=O)CC#N)cc1,78
CC(=O)c1c[nH]c2cc(CN)ccc12,80
CCc1cccc(C(=O)NCC#N)c1,91
CN(C)c1cccc2cc(C=O)[nH]c12,137
CN(C)c1cccc(C(=O)CC#N)c1,177
COc1ccc2nc(C3CC3)[nH]c2c1,185
CC#CNC(=O)Nc1ccc(C)cc1,199
CN(C)c1cc(-c2ccccc2)no1,259
C#CCCN(C=O)Cc1ccncc1,284
c1ccc(CCCc2cnon2)cc1,313

**C11H15NO2SSi (±1.1 kJ/mol)**

isomer,relative enthalpy (kJ/mol)
C[Si](C)(C)[C@@H]1C(=O)NC(=O)[C@H]1c1cccs1,0
C[Si](C)(C)[C@@H]1C(=O)NC(=O)[C@@H]1c1cccs1,5

**C9H13NO2 (±0.9 kJ/mol)**

isomer,relative enthalpy (kJ/mol)
C#CC[C@@H]1COC(=O)[C@H]1N(C)C,0
C#CC[C@@H]1COC(=O)[C@@H]1N(C)C,6

**C12H20FN3O2S2 (±1.3 kJ/mol)**

isomer,relative enthalpy (kJ/mol)
CC(C)[C@@H](S)[C@](C)(CF)COC(=O)Sc1ncn(C)n1,0
CC(C)[C@@H](S)[C@@](C)(CF)COC(=O)Sc1ncn(C)n1,10